Calculated conformers of O=Cc1cccc(C(=O)NCCl)c1 (isolated molecules, atoms numbered as in the SMILES, hydrogens last, ±0.4 kJ/mol):

conformer: shape | ΔE (kJ/mol)
- 1: O1-C2-C3-C4 -179°; C6-C7-C8-O9 -18°; C7-C8-N10-C11 173°; C8-N10-C11-Cl12 -91° | 0.00
- 2: O1-C2-C3-C4 -1°; C6-C7-C8-O9 -155°; C7-C8-N10-C11 -171°; C8-N10-C11-Cl12 94° | 1.77
- 3: O1-C2-C3-C4 -179°; C6-C7-C8-O9 -148°; C7-C8-N10-C11 -171°; C8-N10-C11-Cl12 95° | 5.51
- 4: O1-C2-C3-C4 -178°; C6-C7-C8-O9 -41°; C7-C8-N10-C11 -34°; C8-N10-C11-Cl12 -71° | 13.69
- 5: O1-C2-C3-C4 -1°; C6-C7-C8-O9 -135°; C7-C8-N10-C11 10°; C8-N10-C11-Cl12 -105° | 14.23